Computed conformers (gas phase, atoms numbered as in the SMILES, hydrogens last, machine-learned potential, ±0.004 eV)

**FC/C=C\C=N/c1ccc(Cl)cc1**

conformer,shape,relative energy (eV)
1,F1-C2-C3-C4 -135°; C3-C4-C5-N6 -178°; C5-N6-C7-C8 -90°,0.000
2,F1-C2-C3-C4 -143°; C3-C4-C5-N6 -51°; C5-N6-C7-C8 -52°,0.061

**FC/C=C\C=N\c1ccc(Cl)cc1**

conformer,shape,relative energy (eV)
1,F1-C2-C3-C4 173°; C3-C4-C5-N6 7°; C5-N6-C7-C8 -139°,0.000
2,F1-C2-C3-C4 1°; C3-C4-C5-N6 -179°; C5-N6-C7-C8 -40°,0.014

**FC/C=C/C=N/c1ccc(F)cc1**

conformer,shape,relative energy (eV)
1,F1-C2-C3-C4 0°; C3-C4-C5-N6 180°; C5-N6-C7-C8 141°,0.000
2,F1-C2-C3-C4 0°; C3-C4-C5-N6 4°; C5-N6-C7-C8 42°,0.081
3,F1-C2-C3-C4 -125°; C3-C4-C5-N6 4°; C5-N6-C7-C8 140°,0.122